Calculated conformers (gas phase, atoms numbered as in the SMILES, hydrogens last, machine-learned potential, ±0.4 kJ/mol):

**CC#C/C=C/C=C\C=C\OC**

conformer: shape, ΔE (kJ/mol)
1: C4-C5-C6-C7 -180°; C6-C7-C8-C9 180°; C8-C9-O10-C11 0°, 0.0
2: C4-C5-C6-C7 -179°; C6-C7-C8-C9 179°; C8-C9-O10-C11 172°, 8.5
3: C4-C5-C6-C7 -39°; C6-C7-C8-C9 178°; C8-C9-O10-C11 0°, 14.0
4: C4-C5-C6-C7 174°; C6-C7-C8-C9 -42°; C8-C9-O10-C11 -2°, 14.1
5: C4-C5-C6-C7 172°; C6-C7-C8-C9 -37°; C8-C9-O10-C11 169°, 21.6

**CC(=O)OCS(=O)(=O)NCS**

1: C1-C2-O4-C5 -176°; C2-O4-C5-S6 96°; O4-C5-S6-O7 56°; C5-S6-N9-C10 -87°; S6-N9-C10-S11 167°, 0.0
2: C1-C2-O4-C5 -174°; C2-O4-C5-S6 98°; O4-C5-S6-O7 -47°; C5-S6-N9-C10 99°; S6-N9-C10-S11 83°, 5.1
3: C1-C2-O4-C5 180°; C2-O4-C5-S6 180°; O4-C5-S6-O7 57°; C5-S6-N9-C10 103°; S6-N9-C10-S11 84°, 5.5
4: C1-C2-O4-C5 -174°; C2-O4-C5-S6 96°; O4-C5-S6-O7 -170°; C5-S6-N9-C10 -87°; S6-N9-C10-S11 -178°, 6.7
5: C1-C2-O4-C5 173°; C2-O4-C5-S6 -82°; O4-C5-S6-O7 14°; C5-S6-N9-C10 -96°; S6-N9-C10-S11 179°, 10.0

**CC(=O)OCOc1cccc(C(C)(C)C)c1**

1: C1-C2-O4-C5 -176°; C2-O4-C5-O6 127°; O4-C5-O6-C7 -76°; C5-O6-C7-C8 176°; C10-C11-C12-C13 2°, 0.0
2: C1-C2-O4-C5 175°; C2-O4-C5-O6 -82°; O4-C5-O6-C7 -74°; C5-O6-C7-C8 -168°; C10-C11-C12-C13 -120°, 0.9
3: C1-C2-O4-C5 174°; C2-O4-C5-O6 -84°; O4-C5-O6-C7 -76°; C5-O6-C7-C8 14°; C10-C11-C12-C13 -1°, 1.8
4: C1-C2-O4-C5 -175°; C2-O4-C5-O6 81°; O4-C5-O6-C7 73°; C5-O6-C7-C8 -9°; C10-C11-C12-C13 0°, 1.8
5: C1-C2-O4-C5 -175°; C2-O4-C5-O6 83°; O4-C5-O6-C7 75°; C5-O6-C7-C8 167°; C10-C11-C12-C13 180°, 1.9

**C=C[C@H](OC/C=C/C(C)C)B(O)O**

1: C1-C2-C3-O4 -128°; C2-C3-O4-C5 67°; C3-O4-C5-C6 68°; O4-C5-C6-C7 -117°; C6-C7-C8-C9 -123°; hydrogen bond O13-H···O4 2.08 Å, 0.0
2: C1-C2-C3-O4 -137°; C2-C3-O4-C5 69°; C3-O4-C5-C6 -179°; O4-C5-C6-C7 3°; C6-C7-C8-C9 -120°; hydrogen bond O13-H···O4 2.15 Å, 7.7
3: C1-C2-C3-O4 -134°; C2-C3-O4-C5 68°; C3-O4-C5-C6 179°; O4-C5-C6-C7 1°; C6-C7-C8-C9 119°, 34.5
4: C1-C2-C3-O4 -134°; C2-C3-O4-C5 67°; C3-O4-C5-C6 -179°; O4-C5-C6-C7 -124°; C6-C7-C8-C9 118°, 35.1

**C=C[C@H](OC/C=C\C(C)C)B(O)O**

1: C1-C2-C3-O4 11°; C2-C3-O4-C5 81°; C3-O4-C5-C6 -176°; O4-C5-C6-C7 -84°; C6-C7-C8-C9 -122°; hydrogen bond O13-H···O4 2.09 Å, 0.0
2: C1-C2-C3-O4 -135°; C2-C3-O4-C5 66°; C3-O4-C5-C6 62°; O4-C5-C6-C7 63°; C6-C7-C8-C9 -110°; hydrogen bond O13-H···O4 2.12 Å, 4.8
3: C1-C2-C3-O4 -138°; C2-C3-O4-C5 68°; C3-O4-C5-C6 180°; O4-C5-C6-C7 -176°; C6-C7-C8-C9 116°; hydrogen bond O13-H···O4 2.14 Å, 8.2
4: C1-C2-C3-O4 13°; C2-C3-O4-C5 79°; C3-O4-C5-C6 -174°; O4-C5-C6-C7 176°; C6-C7-C8-C9 117°; hydrogen bond O13-H···O4 2.10 Å, 14.0

**CN(C)CSSCOC(F)(F)F**

1: C1-N2-C4-S5 -63°; N2-C4-S5-S6 -137°; C4-S5-S6-C7 90°; S5-S6-C7-O8 -76°; S6-C7-O8-C9 173°, 0.0
2: C1-N2-C4-S5 72°; N2-C4-S5-S6 70°; C4-S5-S6-C7 -84°; S5-S6-C7-O8 -73°; S6-C7-O8-C9 161°, 0.5
3: C1-N2-C4-S5 64°; N2-C4-S5-S6 132°; C4-S5-S6-C7 -90°; S5-S6-C7-O8 78°; S6-C7-O8-C9 95°, 1.2
4: C1-N2-C4-S5 167°; N2-C4-S5-S6 -71°; C4-S5-S6-C7 83°; S5-S6-C7-O8 72°; S6-C7-O8-C9 93°, 2.2
5: C1-N2-C4-S5 -67°; N2-C4-S5-S6 -178°; C4-S5-S6-C7 -88°; S5-S6-C7-O8 72°; S6-C7-O8-C9 95°, 2.7